**Bonds broken and formed, calculated (isolated molecules, 298.15 K, bond dissociation enthalpies in kJ/mol, from a machine-learned potential, ±2 kJ/mol)**

c1csc(C2CN=NN2)c1 + CCl (chloromethane) → Cc1cccs1 (2-methylthiophene) + ClC1CN=NN1
Broken: C-C in c1csc(C2CN=NN2)c1 416, C-Cl in CCl (chloromethane) 350
Formed: C-C in Cc1cccs1 (2-methylthiophene) 453, C-Cl in ClC1CN=NN1 327
ΔH = 766 - 780 = -14 kJ/mol